# Computed conformers of c1c[nH]c(C[C@@H]2[C@@H]3CCCCCC[C@@H]3CC[C@@H]3CCCC[C@@H]32)c1 (isolated molecules, atoms numbered as in the SMILES, hydrogens last, from a machine-learned potential, ±0.1 kcal/mol)

conformer	shape	ΔE (kcal/mol)
1	N3-C4-C5-C6 60°; C4-C5-C6-C7 -173°; C16 on C17 axial; C6 on C22 equatorial	0.00
2	N3-C4-C5-C6 -58°; C4-C5-C6-C7 -49°; C16 on C17 axial; C6 on C22 equatorial	0.08
3	N3-C4-C5-C6 45°; C4-C5-C6-C7 -156°; C16 on C17 equatorial; C6 on C22 axial	0.28
4	N3-C4-C5-C6 109°; C4-C5-C6-C7 -51°; C16 on C17 axial; C6 on C22 equatorial	0.33
5	N3-C4-C5-C6 -101°; C4-C5-C6-C7 -170°; C16 on C17 axial; C6 on C22 equatorial	0.40